Calculated tautomeric equilibria (isolated molecules, 298.15 K, machine-learned potential, ±0.5 kcal/mol)

tautomer A	tautomer B	ΔH (A to B) (kcal/mol)	ΔG (A to B) (kcal/mol)	B at equilibrium (%)
C=CN1CCC(C(=C)O)CC1=O	C=CN1CCC(C(C)=O)CC1=O	-10.4	-11.6	>99
C=CN1CCC(C(=C)O)C=C1O	C=CN1CCC(C(C)=O)CC1=O	-32.8	-33.6	>99
C=CN1CCC(=C(C)O)C=C1O	C=CN1CCC(C(C)=O)CC1=O	-27.5	-27.8	>99
C=CN1CCC(C(C)=O)C=C1O	C=CN1CCC(C(C)=O)CC1=O	-22.1	-22.2	>99
C=CN1CCC(C(F)(F)F)C=C1O	C=CN1CCC(C(F)(F)F)CC1=O	-21.1	-21.1	>99